Calculated dissociation curves (isolated molecules, molecules kept rigid in the shapes that they have in contact, zero with the same shapes far apart, ±0.004 eV)

C/N=C/CS and C=O, N···C

distance (Å)	interaction energy (eV)
2.45	-0.078
2.65	-0.149
2.85	-0.166
3.05	-0.156
3.25	-0.137
3.55	-0.106
3.85	-0.079
4.35	-0.049
4.85	-0.031
5.85	-0.013
6.85	-0.007
8.85	-0.003

CSC and c1ccsc1, S···S

distance (Å)	interaction energy (eV)
3.21	-0.094
3.41	-0.145
3.61	-0.157
3.81	-0.149
4.01	-0.133
4.31	-0.104
4.61	-0.079
5.11	-0.048
5.61	-0.029
6.61	-0.012
7.61	-0.006
9.61	-0.002

CC(C)CCN and S, N···S

distance (Å)	interaction energy (eV)
3.14	-0.115
3.34	-0.188
3.54	-0.206
3.74	-0.196
3.94	-0.174
4.24	-0.137
4.54	-0.105
5.04	-0.065
5.54	-0.041
6.54	-0.018
7.54	-0.008
9.54	-0.003

CC#C/C=C/N and Cc1ccccc1, C···C

distance (Å)	interaction energy (eV)
2.95	-0.121
3.15	-0.230
3.35	-0.255
3.55	-0.240
3.75	-0.211
4.05	-0.163
4.35	-0.123
4.85	-0.075
5.35	-0.047
6.35	-0.020
7.35	-0.011
9.35	-0.003